**Bond strengths (computed, gas phase, 298.15 K, ±0.02 eV)**

C#CC=CCC1CC1:

{"bond": "C-C", "radicals_formed": "[C]#C + [CH]=CCC1CC1", "bond_dissociation_enthalpy_ev": 6.024}
{"bond": "C-C", "radicals_formed": "[CH]=CC#C + [CH2]C1CC1", "bond_dissociation_enthalpy_ev": 4.377}
{"bond": "C-C", "radicals_formed": "C#CC=C[CH2] + [CH]1CC1", "bond_dissociation_enthalpy_ev": 3.478}
{"bond": "C-H", "radicals_formed": "[C]#CC=CCC1CC1 + [H] (hydrogen atom)", "bond_dissociation_enthalpy_ev": 5.612}
{"bond": "C-H", "radicals_formed": "C#C[C]=CCC1CC1 + [H] (hydrogen atom)", "bond_dissociation_enthalpy_ev": 4.411}
{"bond": "C-H", "radicals_formed": "C#CC=[C]CC1CC1 + [H] (hydrogen atom)", "bond_dissociation_enthalpy_ev": 4.764}
{"bond": "C-H", "radicals_formed": "C#CC=C[CH]C1CC1 + [H] (hydrogen atom)", "bond_dissociation_enthalpy_ev": 3.465}
{"bond": "C-H", "radicals_formed": "C#CC=CC[C]1CC1 + [H] (hydrogen atom)", "bond_dissociation_enthalpy_ev": 4.620}
{"bond": "C-H", "radicals_formed": "C#CC=CCC1[CH]C1 + [H] (hydrogen atom)", "bond_dissociation_enthalpy_ev": 4.712}

C#CC=CCCC:

{"bond": "C-C", "radicals_formed": "[C]#C + [CH]=CCCC", "bond_dissociation_enthalpy_ev": 6.026}
{"bond": "C-C", "radicals_formed": "[CH]=CC#C + [CH2]CC", "bond_dissociation_enthalpy_ev": 4.496}
{"bond": "C-C", "radicals_formed": "C#CC=C[CH2] + [CH2]C (ethyl radical)", "bond_dissociation_enthalpy_ev": 3.061}
{"bond": "C-C", "radicals_formed": "C#CC=CC[CH2] + [CH3] (methyl radical)", "bond_dissociation_enthalpy_ev": 3.908}
{"bond": "C-H", "radicals_formed": "[C]#CC=CCCC + [H] (hydrogen atom)", "bond_dissociation_enthalpy_ev": 5.625}
{"bond": "C-H", "radicals_formed": "C#C[C]=CCCC + [H] (hydrogen atom)", "bond_dissociation_enthalpy_ev": 4.416}
{"bond": "C-H", "radicals_formed": "C#CC=[C]CCC + [H] (hydrogen atom)", "bond_dissociation_enthalpy_ev": 4.750}
{"bond": "C-H", "radicals_formed": "C#CC=C[CH]CC + [H] (hydrogen atom)", "bond_dissociation_enthalpy_ev": 3.553}
{"bond": "C-H", "radicals_formed": "C#CC=CC[CH]C + [H] (hydrogen atom)", "bond_dissociation_enthalpy_ev": 4.309}
{"bond": "C-H", "radicals_formed": "C#CC=CCC[CH2] + [H] (hydrogen atom)", "bond_dissociation_enthalpy_ev": 4.396}

C#CC=CCCc1ccccc1:

{"bond": "C-C", "radicals_formed": "[C]#C + [CH]=CCCc1ccccc1", "bond_dissociation_enthalpy_ev": 6.026}
{"bond": "C-C", "radicals_formed": "[CH]=CC#C + [CH2]Cc1ccccc1", "bond_dissociation_enthalpy_ev": 4.522}
{"bond": "C-C", "radicals_formed": "C#CC=C[CH2] + [CH2]c1ccccc1 (benzyl radical)", "bond_dissociation_enthalpy_ev": 2.570}
{"bond": "C-C", "radicals_formed": "C#CC=CC[CH2] + [c]1ccccc1 (phenyl radical)", "bond_dissociation_enthalpy_ev": 4.482}
{"bond": "C-H", "radicals_formed": "[C]#CC=CCCc1ccccc1 + [H] (hydrogen atom)", "bond_dissociation_enthalpy_ev": 5.604}
{"bond": "C-H", "radicals_formed": "C#C[C]=CCCc1ccccc1 + [H] (hydrogen atom)", "bond_dissociation_enthalpy_ev": 4.411}
{"bond": "C-H", "radicals_formed": "C#CC=[C]CCc1ccccc1 + [H] (hydrogen atom)", "bond_dissociation_enthalpy_ev": 4.752}
{"bond": "C-H", "radicals_formed": "C#CC=C[CH]Cc1ccccc1 + [H] (hydrogen atom)", "bond_dissociation_enthalpy_ev": 3.576}
{"bond": "C-H", "radicals_formed": "C#CC=CC[CH]c1ccccc1 + [H] (hydrogen atom)", "bond_dissociation_enthalpy_ev": 3.843}
{"bond": "C-H", "radicals_formed": "C#CC=CCCc1[c]cccc1 + [H] (hydrogen atom)", "bond_dissociation_enthalpy_ev": 4.874}
{"bond": "C-H", "radicals_formed": "C#CC=CCCc1c[c]ccc1 + [H] (hydrogen atom)", "bond_dissociation_enthalpy_ev": 4.877}
{"bond": "C-H", "radicals_formed": "C#CC=CCCc1cc[c]cc1 + [H] (hydrogen atom)", "bond_dissociation_enthalpy_ev": 4.895}

C#CC=CCN:

{"bond": "C-C", "radicals_formed": "[C]#C + [CH]=CCN", "bond_dissociation_enthalpy_ev": 6.009}
{"bond": "C-C", "radicals_formed": "[CH]=CC#C + [CH2]N", "bond_dissociation_enthalpy_ev": 4.165}
{"bond": "C-N", "radicals_formed": "C#CC=C[CH2] + [NH2] (amino radical)", "bond_dissociation_enthalpy_ev": 2.899}
{"bond": "C-H", "radicals_formed": "[C]#CC=CCN + [H] (hydrogen atom)", "bond_dissociation_enthalpy_ev": 5.634}
{"bond": "C-H", "radicals_formed": "C#C[C]=CCN + [H] (hydrogen atom)", "bond_dissociation_enthalpy_ev": 4.410}
{"bond": "C-H", "radicals_formed": "C#CC=[C]CN + [H] (hydrogen atom)", "bond_dissociation_enthalpy_ev": 4.750}
{"bond": "C-H", "radicals_formed": "C#CC=C[CH]N + [H] (hydrogen atom)", "bond_dissociation_enthalpy_ev": 3.183}
{"bond": "N-H", "radicals_formed": "C#CC=CC[NH] + [H] (hydrogen atom)", "bond_dissociation_enthalpy_ev": 4.342}

C#CC=CCOC(C)=O:

{"bond": "C-C", "radicals_formed": "[C]#C + [CH]=CCOC(C)=O", "bond_dissociation_enthalpy_ev": 6.005}
{"bond": "C-C", "radicals_formed": "[CH]=CC#C + [CH2]OC(C)=O", "bond_dissociation_enthalpy_ev": 4.429}
{"bond": "C-O", "radicals_formed": "C#CC=C[CH2] + CC([O])=O", "bond_dissociation_enthalpy_ev": 3.002}
{"bond": "C-O", "radicals_formed": "C#CC=CC[O] + C[C]=O (acetyl radical)", "bond_dissociation_enthalpy_ev": 4.330}
{"bond": "C-C", "radicals_formed": "C#CC=CCO[C]=O + [CH3] (methyl radical)", "bond_dissociation_enthalpy_ev": 4.095}
{"bond": "C-H", "radicals_formed": "[C]#CC=CCOC(C)=O + [H] (hydrogen atom)", "bond_dissociation_enthalpy_ev": 5.675}
{"bond": "C-H", "radicals_formed": "C#C[C]=CCOC(C)=O + [H] (hydrogen atom)", "bond_dissociation_enthalpy_ev": 4.427}
{"bond": "C-H", "radicals_formed": "C#CC=[C]COC(C)=O + [H] (hydrogen atom)", "bond_dissociation_enthalpy_ev": 4.855}
{"bond": "C-H", "radicals_formed": "C#CC=C[CH]OC(C)=O + [H] (hydrogen atom)", "bond_dissociation_enthalpy_ev": 3.434}
{"bond": "C-H", "radicals_formed": "C#CC=CCOC([CH2])=O + [H] (hydrogen atom)", "bond_dissociation_enthalpy_ev": 4.273}

C#CC=CCSC:

{"bond": "C-C", "radicals_formed": "[C]#C + [CH]=CCSC", "bond_dissociation_enthalpy_ev": 6.046}
{"bond": "C-C", "radicals_formed": "[CH]=CC#C + [CH2]SC", "bond_dissociation_enthalpy_ev": 4.224}
{"bond": "C-S", "radicals_formed": "C#CC=C[CH2] + C[S]", "bond_dissociation_enthalpy_ev": 2.427}
{"bond": "C-S", "radicals_formed": "C#CC=CC[S] + [CH3] (methyl radical)", "bond_dissociation_enthalpy_ev": 3.266}
{"bond": "C-H", "radicals_formed": "[C]#CC=CCSC + [H] (hydrogen atom)", "bond_dissociation_enthalpy_ev": 5.616}
{"bond": "C-H", "radicals_formed": "C#C[C]=CCSC + [H] (hydrogen atom)", "bond_dissociation_enthalpy_ev": 4.443}
{"bond": "C-H", "radicals_formed": "C#CC=[C]CSC + [H] (hydrogen atom)", "bond_dissociation_enthalpy_ev": 4.821}
{"bond": "C-H", "radicals_formed": "C#CC=C[CH]SC + [H] (hydrogen atom)", "bond_dissociation_enthalpy_ev": 3.439}
{"bond": "C-H", "radicals_formed": "C#CC=CCS[CH2] + [H] (hydrogen atom)", "bond_dissociation_enthalpy_ev": 4.092}